**Geometry, calculated (isolated molecules, Å, at the energy minimum)**

24
C7H16Si
C -0.6871 -0.6997 -1.2855
H 1.9626 1.2441 2.1616
H -0.3552 2.2676 1.8821
C 1.0389 1.6501 -0.3712
C 1.6007 0.3416 1.6669
H 0.7403 -2.4098 -1.0136
H -3.4104 -1.0719 -1.1228
H -1.4840 1.5715 0.7123
C 0.6768 -1.3314 -1.0541
Si -2.1687 -1.7768 -1.5054
H 1.2384 -0.3433 2.4349
H -0.6567 0.2144 -1.8654
H -2.0059 -2.9613 -0.6343
C -0.0105 -0.6246 0.0671
H 0.2687 1.9672 -1.0738
H 1.5211 -0.8498 -1.5243
H -1.0682 0.6793 2.1781
H 1.4128 2.5437 0.1298
C -0.6736 1.3397 1.4046
H -2.3095 -2.2328 -2.9043
H 1.8668 1.2196 -0.9344
H 2.4423 -0.1322 1.1605
H -0.4315 -1.2833 0.8212
C 0.4918 0.6781 0.6700

Structure: CC(C)(C)[C@@H]1C[C@H]1[SiH3]

33
C13H19N
N -1.9595 -4.0988 -1.3709
C 1.6335 0.3896 2.0107
H 1.6001 -0.5680 1.4920
C -1.2334 -0.4882 -1.7195
C -1.2656 -2.8843 -1.4000
C 0.1548 2.1992 -1.0914
H -1.5205 1.4481 1.0750
H -2.9483 -1.7307 -2.0645
C 0.6348 1.3737 1.4005
H -1.0200 0.6707 2.5711
C 0.8476 0.8752 -1.2726
H -0.9036 2.1658 -0.8774
H 1.4044 0.2144 3.0633
C 1.0794 1.6970 -0.0193
H 2.6508 0.7798 1.9464
H -0.0226 3.4085 1.7741
H -0.8511 -0.1864 1.0397
H 0.4639 3.0346 -1.7015
C 0.6785 2.6839 2.1904
H 2.0533 2.1757 -0.0172
H -2.7425 -4.1368 -2.0022
C 0.7402 -1.6047 -0.9820
C 0.0973 -0.4110 -1.3164
C -0.7717 0.7886 1.5149
C -1.9106 -1.7012 -1.7572
H -1.3699 -4.9072 -1.4817
H 0.4126 2.5103 3.2342
H 1.6768 3.1234 2.1633
H 1.6931 0.8960 -1.9501
H 0.5959 -3.7306 -0.7416
H -1.7550 0.4144 -2.0077
C 0.0758 -2.8215 -1.0164
H 1.7814 -1.5794 -0.6861

Structure: CC(C)(C)[C@@H]1C[C@@H]1c1ccc(N)cc1